Bonds broken and formed, computed (isolated molecules, 298.15 K, bond dissociation enthalpies in kJ/mol, ±2 kJ/mol):

COC(=O)CC(C)C(N)=O + hydrogen ([H][H]) -> COC(=O)CCC(N)=O + methane (C); broken C-C in COC(=O)CC(C)C(N)=O 357.5, H-H in hydrogen ([H][H]) 435.4; formed C-H in COC(=O)CCC(N)=O 401.3, C-H in methane (C) 438.0; ΔH 792.9 - 839.3 = -46.4 kJ/mol

NC=CCC=O + chloromethane (CCl) -> CC=CCC=O + NCl; broken C-N in NC=CCC=O 438.2, C-Cl in chloromethane (CCl) 349.7; formed C-C in CC=CCC=O 425.7, N-Cl in NCl 256.4; ΔH 787.9 - 682.1 = 105.8 kJ/mol